Computed isomers (isolated molecules, 298.15 K)

**C5H8O2S (±0.8 kJ/mol)**

isomer,enthalpy above the lowest of these (kJ/mol)
CC(=O)C[C@H]1O[C@@H]1S,0.0
CC(=O)C[C@H]1O[C@H]1S,0.0

**C9H16Si (±1.9 kJ/mol)**

isomer,enthalpy above the lowest of these (kJ/mol)
C#CC/C(C)=C/[Si](C)(C)C,0.0
C[Si](C)(C)C=C=CC1CC1,12.3
C#C[C@H]1CC[C@@H]1[Si](C)(C)C,28.3
CC(C)/C=C/C=C/C=C/[SiH3],32.1

**C9H18O3 (±2 kJ/mol)**

isomer,enthalpy above the lowest of these (kJ/mol)
CC(=O)OC[C@H](O)CC(C)(C)C,0.0
CC(C)(C)COC(=O)CCCO,2.7
COC(=O)C[C@H](O)CC(C)(C)C,3.8
COC[C@H](CC(C)(C)C)C(=O)O,20.8
CC(C)(C)CCCCC(=O)OO,217.0

**C12H17N3O3S (±1.2 kJ/mol)**

isomer,enthalpy above the lowest of these (kJ/mol)
C[C@]12C[C@H](CN)C[C@H]1C[C@@H](OC(=O)c1ncns1)O2,0.0
C[C@]12C[C@@H](CN)C[C@H]1C[C@H](OC(=O)c1ncns1)O2,6.5
C[C@]12C[C@H](CN)C[C@@H]1C[C@H](OC(=O)c1ncns1)O2,66.1
C[C@]12C[C@H](CN)C[C@@H]1C[C@@H](OC(=O)c1ncns1)O2,69.4